**Geometry of C=CO[C@H](/C=C\[N+](=O)[O-])B(O)O, C5H8BNO5 (computed, isolated molecules, Å, at the energy minimum)**

Rotational constants (GHz): 1.139, 0.744, 0.503

20
C=CO[C@H](/C=C\[N+](=O)[O-])B(O)O
C 2.50 -0.82 0.01
C 1.63 -1.83 -0.07
O 0.28 -1.74 -0.25
C -0.28 -0.43 -0.37
C -0.28 0.22 0.98
C -0.29 1.50 1.34
N -0.24 2.60 0.39
O 0.11 3.68 0.83
O -0.54 2.39 -0.79
B -1.79 -0.63 -0.92
O -2.56 0.42 -1.25
O -2.28 -1.88 -1.05
H 3.54 -1.07 0.15
H 2.23 0.22 -0.06
H 1.93 -2.86 0.01
H 0.29 0.16 -1.10
H -0.27 -0.49 1.80
H -0.27 1.85 2.35
H -2.09 1.26 -1.17
H -1.62 -2.53 -0.81